Calculated positions (Å), a relaxed molecule. Atoms in the order of the SMILES, hydrogens last

C#CCCC=C=CC(N)=O

Bonds of each atom but hydrogen, with their lengths:
C1: C2 1.207, H11 1.062
C2: C1 1.207, C3 1.463
C3: C2 1.463, C4 1.527, H12 1.091, H13 1.090
C4: C3 1.527, C5 1.507, H14 1.090, H15 1.092
C5: C4 1.507, C6 1.307, H16 1.085
C6: C5 1.307, C7 1.311
C7: C6 1.311, C8 1.493, H17 1.082
C8: C7 1.493, N9 1.359, O10 1.217
N9: C8 1.359, H18 1.006, H19 1.003
O10: C8 1.217

Double bonds: C5=C6, C6=C7, C8=O10
Triple bond: C1#C2

19
C#CCCC=C=CC(N)=O
C -2.296 -1.230 0.309
C -1.347 -1.326 -0.430
C -0.194 -1.496 -1.314
C 1.088 -1.802 -0.543
C 1.625 -0.633 0.241
C 1.279 0.615 0.062
C 0.948 1.874 -0.096
C -0.127 2.571 0.670
N -0.975 1.774 1.371
O -0.195 3.786 0.672
H -3.144 -1.153 0.943
H -0.063 -0.595 -1.915
H -0.407 -2.313 -2.003
H 0.910 -2.634 0.139
H 1.856 -2.132 -1.246
H 2.377 -0.845 0.994
H 1.490 2.510 -0.783
H -1.057 0.799 1.137
H -1.762 2.231 1.793